Geometry (computed, gas phase, Å, at the energy minimum)

21
C7H12O2
H 0.9854 -0.2153 -1.2492
H -1.9201 -2.1948 0.0836
H 0.5917 -2.5625 -0.7539
C -1.2331 -1.4369 -0.2941
H 0.2995 0.5026 1.6099
C -1.4025 -0.0702 0.3927
H 1.4690 3.5275 -0.6169
C 0.0315 0.5047 0.5526
O 0.4346 -2.2487 1.2897
O 0.0503 2.1220 -1.3491
H 1.9509 -0.5235 0.2103
H -0.4972 2.6318 0.6191
C 0.9402 -0.4812 -0.1913
C 0.2242 -1.8100 -0.0521
H -1.3980 -1.3483 -1.3688
H 2.1024 1.8239 -0.8776
C 0.1150 1.9244 0.0678
C 1.2586 2.4667 -0.6609
H -1.8808 -0.1746 1.3640
H -0.1009 -3.0311 1.4343
H -2.0208 0.5936 -0.2102

Structure: O[C@H]1CC[C@H]([C@H]2CO2)C1

21
C7H12O2
H 1.0577 1.0158 1.3806
C -0.8743 0.0065 1.6081
C -0.5212 -1.2379 -0.3861
H -0.6989 0.0555 2.6831
C 0.1768 0.7820 0.7866
C 0.9547 1.9571 -1.9144
H 1.1451 2.5703 -1.0426
H -1.4249 -0.8840 -0.8870
H 1.4113 2.2898 -2.8375
C -0.8119 -1.4264 1.0889
H -1.7340 -1.9828 1.2728
H -0.2463 1.7199 0.4318
O 0.3018 -2.1328 1.6343
H 0.8477 -0.1166 -2.5699
C 0.5461 -0.1339 -0.4009
H 0.1905 -2.1750 2.5855
H -1.8722 0.4051 1.4211
H 1.5157 -0.5975 -0.2113
C 0.6261 0.5459 -1.7380
O -0.3968 1.4998 -2.0438
H -0.1928 -2.1606 -0.8613

Structure: O[C@H]1CC[C@H]([C@@H]2CO2)C1

21
C7H12O2
H 2.4370 -0.2731 -0.6848
O -0.4311 0.9433 1.8557
C -0.7374 0.4277 -1.5104
H -0.6855 -0.2682 3.5810
H -0.9489 1.5837 0.0501
O -1.0836 1.6613 -0.9030
H 1.5698 1.1230 -0.0622
C 0.3973 -0.2165 1.6637
H 1.0404 1.3130 -2.4050
C -0.8397 -0.7403 -0.5327
H -1.6942 -0.7515 2.1282
H -1.7267 -0.6497 0.0914
H -1.3991 0.3069 -2.3673
C 0.7354 0.3959 -1.9059
C 1.4479 0.1665 -0.5728
C -0.7937 -0.2861 2.5047
H 0.8908 -1.7508 0.3153
C 0.4917 -0.7368 0.2547
H 1.3510 -0.1335 2.1760
H 0.9069 -0.4437 -2.5838
H -0.9283 -1.6710 -1.0929

Structure: O[C@H]1CC[C@@H]([C@@H]2CO2)C1

16
C5H9FO
C 0.9948 0.8284 -0.1119
C 1.1212 -0.6021 -0.6376
H 1.5630 -0.6691 -1.6292
H -1.9075 -0.6189 0.8281
F 1.9689 -1.3199 0.2182
H -0.2395 -2.2827 -0.4977
C -0.8267 -0.5312 0.7217
H 1.8085 1.0219 0.5837
H -0.8503 -0.8894 -1.4070
C -0.2709 -1.1965 -0.5359
H 1.0477 1.5605 -0.9148
H -0.3596 -0.9632 1.6080
O -1.2283 1.6250 -0.3441
H -2.1060 1.6632 0.0407
H -0.3365 1.4531 1.5149
C -0.3787 0.9210 0.5630

Structure: O[C@H]1CC[C@H](F)C1

16
C5H9FO
H -1.7092 -0.6058 -1.2296
H -1.3726 1.1106 -1.0949
H -0.2406 1.7781 1.1256
H 0.7836 0.5914 -2.0300
C 0.4238 -0.1437 -1.3139
H 0.4979 -1.1259 -1.7812
H 0.2569 -1.7517 0.8736
O -1.0417 1.2976 1.3519
H 2.2298 -0.6649 -0.1626
C -1.0138 0.1227 -0.8160
F 1.6012 1.1942 0.2547
C -0.9679 0.0272 0.7254
C 0.3623 -0.6739 1.0158
H 0.7239 -0.4851 2.0241
C 1.2814 -0.1423 -0.0625
H -1.8151 -0.5284 1.1197

Structure: O[C@H]1CC[C@@H](F)C1

20
C6H9F3O2
H -0.9098 -1.8307 0.6708
H 1.1165 -1.4936 2.0649
H -0.4849 -0.2535 3.4018
H 0.4192 -2.1565 -0.4558
C -0.5254 0.9613 0.4242
H 0.8203 1.1792 2.1389
H 1.8524 -0.5313 0.7780
C 0.9048 -0.8168 1.2378
H -0.0264 1.8422 0.0295
F -0.6014 -0.1615 -3.4277
F -0.4694 1.7825 -2.5342
F 1.2753 0.8963 -3.4435
C 0.2048 0.6361 -2.7123
C 0.1576 0.4356 1.6930
C -0.4641 -0.1786 -0.6027
O -0.8866 0.1086 2.6095
H -1.5534 1.2297 0.6590
H -1.3928 -0.3238 -1.1485
C -0.0323 -1.4041 0.1854
O 0.5956 0.0788 -1.5680

Structure: O[C@H]1CC[C@H](OC(F)(F)F)C1